## Computed reaction energies (isolated molecules, 298.15 K, ±0.4 to 0.9 kcal/mol)

reaction	type	heat of reaction (kcal/mol)
ClCc1cnns1 + O[N+](=O)[O-] (nitric acid) = O=[N+]([O-])c1nnsc1CCl + O (water)	nitration of the aromatic ring with nitric acid	-21.5
ClCc1cnns1 + ClCl (chlorine) = ClCc1snnc1Cl + Cl (hydrogen chloride)	chlorination of the aromatic ring	-26.5
NN1C=CC=CC1 + [H][H] (hydrogen) = NN1C=CCCC1	hydrogenation of the C=C bond	-26.0
NN1C=CC=CC1 + Br (hydrogen bromide) = NN1CC=CC(Br)C1	addition of hydrogen bromide to the C=C bond	-10.9
CN(C)CNc1cccc(N(C)C)c1 + O[N+](=O)[O-] (nitric acid) = CN(C)CNc1cc(N(C)C)ccc1[N+](=O)[O-] + O (water)	nitration of the aromatic ring with nitric acid	-36.8
CN(C)CNc1cccc(N(C)C)c1 + ClCl (chlorine) = CN(C)c1cccc(NC(Cl)N(C)C)c1 + Cl (hydrogen chloride)	chlorination of a saturated carbon	-36.5
CC(C)C1=CC2CCC1C2 + ClCl (chlorine) = CC(C)(Cl)C1=CC2CCC1C2 + Cl (hydrogen chloride)	chlorination of a saturated carbon	-33.3
CC(C)C1=CC2CCC1C2 + [H][H] (hydrogen) = CC(C)C1CC2CCC1C2	hydrogenation of the C=C bond	-30.0
NC(=O)c1cccc(C=CCCl)c1 + C (methane) = C=CCCl + Cc1cccc(C(N)=O)c1	exchange of groups with methane	7.0
NC(=O)c1cccc(C=CCCl)c1 + O (water) = NC(=O)c1cccc(CC(O)CCl)c1	addition of water to the C=C bond	-10.6
NCNc1cccc(CN)c1 + ClCl (chlorine) = NCc1cccc(NC(N)Cl)c1 + Cl (hydrogen chloride)	chlorination of a saturated carbon	-34.4
NCNc1cccc(CN)c1 + O[N+](=O)[O-] (nitric acid) = NCNc1cccc(CN)c1[N+](=O)[O-] + O (water)	nitration of the aromatic ring with nitric acid	-29.1
CC(=O)CCC(=O)C(=O)CS + O (water) = CC(=O)CCC(O)(O)C(=O)CS	hydration of the carbonyl group	-8.1
CC(=O)CCC(=O)C(=O)CS + C#N (hydrogen cyanide) = CC(=O)CCC(=O)C(O)(C#N)CS	addition of hydrogen cyanide to the carbonyl group	-14.4
NCCCCl = C=CCN + Cl (hydrogen chloride)	loss of hydrogen chloride	15.5
NCCCCl + ClCl (chlorine) = NCCC(Cl)Cl + Cl (hydrogen chloride)	chlorination of a saturated carbon	-27.8
FC(F)C1CCNCN1 + C (methane) = CC1CCNCN1 + FCF	exchange of groups with methane	8.6
FC(F)C1CCNCN1 + ClCl (chlorine) = FC(F)C1CCNC(Cl)N1 + Cl (hydrogen chloride)	chlorination of a saturated carbon	-34.3
COCCC(=O)CCO = COCCC(=O)CC=O + [H][H] (hydrogen)	loss of hydrogen from the alcohol	19.8
COCCC(=O)CCO + CO (methanol) = COCCC(O)(CCO)OC	addition of methanol to the carbonyl group	-7.4
C#CCCC#CBr + [H][H] (hydrogen) = C#CCCC=CBr	hydrogenation of the C#C bond to C=C	-47.8
C#CCCC#CBr + ClCl (chlorine) = C#CC(Cl)CC#CBr + Cl (hydrogen chloride)	chlorination of a saturated carbon	-25.7
CN(C)C1CCC(C(F)F)C1 + C (methane) = CC1CCC(N(C)C)C1 + FCF	exchange of groups with methane	9.7
CN(C)C1CCC(C(F)F)C1 + ClCl (chlorine) = CN(C)C1CCC(Cl)(C(F)F)C1 + Cl (hydrogen chloride)	chlorination of a saturated carbon	-29.6